Bond strengths of CN(C)C1(C#N)CC1F, calculated (gas phase, 298.15 K, ±0.02 eV)

| bond | radicals formed | bond dissociation enthalpy (eV) |
| --- | --- | --- |
| C-N | [CH3] + C[N]C1(C#N)CC1F | 3.408 |
| C-N | C[N]C + N#C[C]1CC1F | 3.706 |
| C-C | CN(C)[C]1CC1F + [C]#N | 5.118 |
| C-F | CN(C)C1(C#N)[CH]C1 + [F] | 5.151 |
| C-H | [CH2]N(C)C1(C#N)CC1F + [H] | 4.127 |
| C-H | CN(C)C1(C#N)[CH]C1F + [H] | 4.788 |
| C-H | CN(C)C1(C#N)C[C]1F + [H] | 4.709 |